Conformers of CC(=O)CBOC(F)(F)F, computed (isolated molecules, atoms numbered as in the SMILES, hydrogens last, from a machine-learned potential, ±0.1 kcal/mol)

conformer  shape                                                                    energy above the lowest (kcal/mol)
1          C1-C2-C4-B5 -83°; C2-C4-B5-O6 11°; C4-B5-O6-C7 179°; B5-O6-C7-F8 -61°    0.00
2          C1-C2-C4-B5 -90°; C2-C4-B5-O6 94°; C4-B5-O6-C7 -177°; B5-O6-C7-F8 -59°   0.59
3          C1-C2-C4-B5 101°; C2-C4-B5-O6 -133°; C4-B5-O6-C7 -179°; B5-O6-C7-F8 61°  0.62
4          C1-C2-C4-B5 88°; C2-C4-B5-O6 -176°; C4-B5-O6-C7 -179°; B5-O6-C7-F8 -60°  0.74